## Computed conformers (isolated molecules, atoms numbered as in the SMILES, hydrogens last, machine-learned potential, ±0.4 kJ/mol)

### CS(=O)(=O)CC(=S)OCCl

conformer,shape,energy above the lowest (kJ/mol)
1,C1-S2-C5-C6 -75°; S2-C5-C6-S7 89°; C5-C6-O8-C9 176°; C6-O8-C9-Cl10 84°,0.0
2,C1-S2-C5-C6 -69°; S2-C5-C6-S7 93°; C5-C6-O8-C9 176°; C6-O8-C9-Cl10 -81°,2.6
3,C1-S2-C5-C6 77°; S2-C5-C6-S7 -88°; C5-C6-O8-C9 -176°; C6-O8-C9-Cl10 -178°,5.0
4,C1-S2-C5-C6 83°; S2-C5-C6-S7 114°; C5-C6-O8-C9 -180°; C6-O8-C9-Cl10 84°,5.3
5,C1-S2-C5-C6 80°; S2-C5-C6-S7 112°; C5-C6-O8-C9 176°; C6-O8-C9-Cl10 -178°,6.2

### CS(=O)(=O)COC(=S)CC(N)=O

conformer,shape,energy above the lowest (kJ/mol)
1,C1-S2-C5-O6 62°; S2-C5-O6-C7 97°; C5-O6-C7-S8 7°; O6-C7-C9-C10 75°; C7-C9-C10-N11 8°; hydrogen bond N11-H···O3 2.07 Å,0.0
2,C1-S2-C5-O6 59°; S2-C5-O6-C7 93°; C5-O6-C7-S8 18°; O6-C7-C9-C10 73°; C7-C9-C10-N11 80°,1.1
3,C1-S2-C5-O6 -65°; S2-C5-O6-C7 156°; C5-O6-C7-S8 7°; O6-C7-C9-C10 76°; C7-C9-C10-N11 168°,7.3
4,C1-S2-C5-O6 -62°; S2-C5-O6-C7 161°; C5-O6-C7-S8 8°; O6-C7-C9-C10 82°; C7-C9-C10-N11 140°,7.3
5,C1-S2-C5-O6 67°; S2-C5-O6-C7 -148°; C5-O6-C7-S8 -7°; O6-C7-C9-C10 -73°; C7-C9-C10-N11 -178°,7.5